Computed positions (Å) and forces (eV/Å, ±0.009), a distorted molecule. Atoms in the order of the SMILES, hydrogens last

O=C(Cc1ccc(Cl)cc1)[C@@H](O)c1ccccc1

Energy above the relaxed shape: 0.423 eV

31
positions, forces
O -0.509 -0.669 -3.148 0.551 -0.576 1.323
C 0.117 -0.999 -2.132 -0.547 0.769 -1.921
C -0.475 -1.896 -1.082 0.211 0.858 0.536
C -1.301 -1.039 -0.127 0.141 -0.552 -0.417
C -2.377 -0.310 -0.612 -0.814 1.278 -0.051
C -3.128 0.525 0.245 1.342 -1.218 0.381
C -2.787 0.555 1.613 -0.149 0.057 -0.508
Cl -3.715 1.566 2.675 0.045 -0.017 0.004
C -1.727 -0.188 2.126 -0.380 -0.447 -3.160
C -0.992 -0.993 1.215 -0.119 0.451 1.643
C 1.516 -0.431 -1.972 1.006 -0.469 -0.334
O 1.869 0.426 -3.056 -1.424 -0.444 0.172
C 1.676 0.197 -0.618 -1.246 1.846 -1.332
C 1.002 1.424 -0.410 0.364 0.054 -0.297
C 1.085 2.063 0.808 -0.462 0.283 1.319
C 1.769 1.445 1.887 0.492 -1.224 -2.177
C 2.460 0.222 1.645 -0.930 1.663 0.783
C 2.406 -0.356 0.375 0.391 -0.260 1.730
H 0.303 -2.395 -0.513 0.105 -0.111 -0.031
H -1.104 -2.609 -1.568 -0.358 -0.515 -0.344
H -2.612 -0.267 -1.687 0.196 -0.285 0.603
H -3.929 1.100 -0.153 -0.478 0.384 -0.033
H -1.467 -0.145 3.122 0.432 0.087 1.931
H -0.161 -1.555 1.652 -0.213 0.119 -0.454
H 2.208 -1.284 -2.007 -0.155 -0.178 0.053
H 1.091 0.354 -3.666 0.770 0.151 0.574
H 0.478 1.918 -1.233 0.126 -0.392 0.219
H 0.526 3.009 1.000 0.638 -0.841 -0.310
H 1.813 1.929 2.821 0.036 0.350 1.009
H 2.986 -0.231 2.486 -0.014 -0.029 -0.461
H 2.913 -1.279 0.262 0.443 -0.790 -0.447

Bond to hydrogen, length, relaxed length, force on H away from its neighbour:
C3–H19 1.085 1.089 0.110
C3–H20 1.068 1.090 0.711
C5–H21 1.101 1.082 -0.642
C6–H22 1.063 1.079 0.580
C9–H23 1.030 1.079 1.979
C10–H24 1.094 1.081 -0.404
C11–H25 1.099 1.097 0.039
O12–H26 0.991 0.967 -0.969
C14–H27 1.094 1.082 -0.402
C15–H28 1.115 1.081 -1.086
C16–H29 1.053 1.081 1.057
C17–H30 1.090 1.081 -0.350
C18–H31 1.059 1.083 0.948